Tautomers (calculated, gas phase, 298.15 K, from a machine-learned potential, ±1.7 kJ/mol):

tautomer A: tautomer B, ΔH (A to B) (kJ/mol), ΔG (A to B) (kJ/mol)
- CC(O[N+](=O)[O-])[N+](=O)[O-]: CC(O[N+](=O)[O-])=[N+]([O-])O, 59, 53
- NC(=O)CCO[N+](=O)[O-]: N=C(O)CCO[N+](=O)[O-], 51, 52
- NC(=O)CCO[N+](=O)[O-]: NC(O)=CCO[N+](=O)[O-], 76, 81
- O=CCCO[N+](=O)[O-]: O=[N+]([O-])OCC=CO, 26, 30